# Calculated electron affinities of radicals (isolated molecules, 298.15 K, machine-learned potential, ±0.5 kcal/mol)

| radical | anion | electron affinity (kcal/mol) |
| --- | --- | --- |
| COC(=O)N1CC[C](C#N)C1 | COC(=O)N1CC[C-](C#N)C1 | 39.5 |
| COC(=O)N1CC[C](C(=O)O)C1 | COC(=O)N1CC[C-](C(=O)O)C1 | 45.1 |
| COC(=O)N1CCC(C([O])=O)C1 | COC(=O)N1CCC(C(=O)[O-])C1 | 86.7 |